Bonds broken and formed, calculated (isolated molecules, 298.15 K, bond dissociation enthalpies in kcal/mol, from a machine-learned potential, ±0.6 kcal/mol)

c1cc2c(c(SC3CCCN3)c1)CCCC2 + C → CSC1CCCN1 + c1ccc2c(c1)CCCC2: ΔH 7.8 kcal/mol
  broken: S-C in c1cc2c(c(SC3CCCN3)c1)CCCC2 87.8, C-H in C 104.7
  formed: S-C in CSC1CCCN1 72.5, C-H in c1ccc2c(c1)CCCC2 112.2